Computed geometry (isolated molecules, Å, at the energy minimum):

COC(=O)CC(=O)O/N=C/CN, C6H10N2O4:

Rotational constants (GHz): 1.066, 0.779, 0.556

22
COC(=O)CC(=O)O/N=C/CN
C 2.2399 -0.6219 -1.5782
O 1.9558 0.2949 -0.5158
C 1.5359 -0.2779 0.6199
O 1.4281 -1.4652 0.7762
C 1.2734 0.7638 1.6791
C 0.7049 2.0625 1.1540
O 1.1968 3.1373 1.3249
O -0.4753 1.9994 0.4651
N -0.9454 0.6738 0.3302
C -1.9938 0.6446 -0.3863
C -2.6468 -0.6787 -0.6676
N -2.0615 -1.8450 -0.0409
H 3.0065 -1.3282 -1.2725
H 2.5833 -0.0115 -2.4047
H 1.3401 -1.1677 -1.8514
H 2.2139 1.0211 2.1619
H 0.6014 0.3225 2.4095
H -2.4092 1.5589 -0.8042
H -3.6965 -0.6052 -0.3767
H -2.6527 -0.8169 -1.7517
H -2.1300 -1.7666 0.9652
H -1.0689 -1.8942 -0.2362

COC(=O)CC(=O)O/N=C/N(C)C, C7H12N2O4:

Rotational constants (GHz): 1.043, 0.555, 0.431

25
COC(=O)CC(=O)O/N=C/N(C)C
C 2.9628 -0.0382 0.9769
O 2.4980 0.0357 -0.3738
C 1.8157 -1.0408 -0.7880
O 1.6461 -2.0265 -0.1196
C 1.3522 -0.8698 -2.2128
C 0.9832 0.5481 -2.5853
O 1.4733 1.1566 -3.4930
O 0.0085 1.1497 -1.8573
N -0.4992 0.3052 -0.8259
C -1.2753 1.0112 -0.0826
N -1.8220 0.4995 1.0470
C -3.0612 1.0789 1.5232
C -1.6251 -0.9127 1.3138
H 3.6364 -0.8818 1.1004
H 2.1200 -0.1511 1.6548
H 3.4783 0.8972 1.1592
H 0.5047 -1.5335 -2.3578
H 2.1595 -1.1594 -2.8826
H -1.4982 2.0480 -0.3134
H -3.1309 0.9448 2.6006
H -3.9355 0.6161 1.0562
H -3.0724 2.1443 1.3052
H -2.2388 -1.5346 0.6555
H -0.5833 -1.1765 1.1510
H -1.8968 -1.1106 2.3480